Calculated torsional profiles (gas phase, the rest relaxed at each angle, atoms numbered as in the SMILES, hydrogens last, ±0.004 eV)

**FC(F)[C@@H]1CCC=C[C@@H]1CCl**

F1-C2-C4-C5 angle (degrees): torsional energy (eV)
0: 0.296
60: 0.129
120: 0.204
180: 0.021
240: 0.172
300: 0.101

**C=C(C)/C=C/[N+](=O)[O-]**

C1-C2-C4-C5 angle (degrees): torsional energy (eV)
0: 0.169
60: 0.169
120: 0.243
180: 0.000
240: 0.243
300: 0.169

**S[C@@H]1C=CC1**

H6-S1-C2-C3 angle (degrees): torsional energy (eV)
0: 0.072
60: 0.010
120: 0.117
180: 0.031
240: 0.076
300: 0.045

**N#C[C@@H](N)CBr**

C2-C3-C5-Br6 angle (degrees): torsional energy (eV)
0: 0.270
60: 0.035
120: 0.199
180: 0.082
240: 0.286
300: 0.000

**CC#CC[SiH2]S**

C3-C4-Si5-S6 angle (degrees): torsional energy (eV)
0: 0.080
60: 0.007
120: 0.092
180: 0.000
240: 0.092
300: 0.007